# Geometry and vibrations (calculated, gas phase, Å, at the energy minimum)

## C[C@@H](CN(C)C)[C@H]1CCC[C@@H]2C[C@@H]3CCC[C@H]3[C@@H]21, C17H31N

Frequencies (harmonic, cm-1): 31, 41, 48, 85, 103, 105, 139, 148, 184, 194, 217, 232, 250, 259, 268, 281, 287, 340, 360, 379, 395, 437, 453, 464, 513, 539, 553, 599, 602, 635, 667, 764, 775, 838, 857, 859, 876, 898, 906, 909, 926, 929, 939, 966, 983, 989, 1005, 1006, 1049, 1056, 1064, 1070, 1082, 1099, 1104, 1118, 1121, 1131, 1139, 1144, 1148, 1159, 1162, 1187, 1194, 1202, 1220, 1239, 1253, 1255, 1270, 1279, 1286, 1291, 1300, 1305, 1312, 1317, 1321, 1322, 1326, 1331, 1338, 1349, 1361, 1371, 1373, 1384, 1391, 1402, 1406, 1414, 1420, 1424, 1442, 1468, 1489, 1490, 1490, 1493, 1497, 1499, 1501, 1501, 1505, 1508, 1510, 1515, 1518, 1518, 2894, 2926, 2932, 2960, 2981, 2983, 3007, 3019, 3023, 3026, 3034, 3035, 3037, 3038, 3038, 3040, 3055, 3061, 3062, 3073, 3073, 3081, 3085, 3088, 3093, 3096, 3109, 3112, 3121, 3125, 3126
Zero-point energy: 12.461 eV
Entropy at 298.15 K (vibrations below 60 cm^-1 counted as 60): 570.0 J/(mol K)
Rotational constants (GHz): 0.580, 0.271, 0.203

49
C[C@@H](CN(C)C)[C@H]1CCC[C@@H]2C[C@@H]3CCC[C@H]3[C@@H]21 C17H31N
C 2.0653 0.3199 1.3258
H -2.7824 3.5963 3.7249
C 0.4357 -2.1022 -2.4183
H 2.5638 0.7331 -1.6010
H 0.1402 2.1997 2.3490
C -0.1202 -0.9548 -1.5913
C -3.1220 1.8215 1.8378
H -0.3191 -1.5411 2.2742
C 2.1891 -1.2737 -0.9807
H 2.0390 1.0959 2.0923
H -2.3976 -1.0688 -3.6645
C -1.6187 -1.2244 -1.6119
H 2.1455 -0.6328 1.8554
C -1.9193 3.4494 3.0774
C 0.7784 -0.9610 -0.3632
H 0.2178 -0.2009 3.2904
H -2.2302 -0.3455 -1.4111
H 0.2437 -3.0239 -1.8525
H 2.6859 -2.0354 -0.3744
H 0.7923 1.1675 -0.1706
C -0.4581 -2.0950 -3.6456
H 4.0132 -0.2351 -1.4803
H -3.1720 0.7746 1.5452
C -0.5080 0.4165 1.3436
H 0.0764 -0.0298 -2.1543
N -1.9051 2.0862 2.5819
C -0.7214 1.8689 1.7634
H -1.3325 0.1322 0.6847
H 0.4866 -1.8092 0.2668
H -0.1464 -1.2926 -4.3182
H -1.4972 -0.4732 3.0454
H -1.8666 -1.9770 -0.8595
H -3.9838 2.0373 2.4672
C -1.8601 -1.7864 -3.0461
C 1.9286 -1.8254 -2.4114
H -0.4467 -3.0248 -4.2124
H 4.1562 0.0186 0.8730
H 2.1623 -1.0535 -3.1510
C 0.7760 0.3006 0.5029
H -1.0172 3.6382 3.6570
H 2.5456 -2.6946 -2.6374
C 3.0607 -0.0254 -0.9894
H -3.1945 2.4397 0.9276
C -0.5265 -0.5085 2.5552
C 3.2950 0.5165 0.4245
H 3.5451 1.5773 0.3650
H -0.7568 2.5008 0.8565
H -2.4718 -2.6867 -3.0053
H -1.9683 4.1909 2.2632

## Oc1cncc(C(F)F)c1S, C6H5F2NOS

Frequencies (harmonic, cm-1): 66, 97, 162, 181, 200, 249, 254, 330, 351, 419, 512, 533, 537, 564, 577, 618, 727, 746, 817, 911, 927, 962, 1006, 1083, 1101, 1162, 1180, 1222, 1286, 1327, 1352, 1382, 1409, 1472, 1512, 1615, 1629, 2698, 3103, 3187, 3215, 3715
Zero-point energy: 2.876 eV
Entropy at 298.15 K (vibrations below 60 cm^-1 counted as 60): 411.6 J/(mol K)
Rotational constants (GHz): 1.346, 0.853, 0.550

16
Oc1cncc(C(F)F)c1S C6H5F2NOS
C 0.7609 2.0354 -0.4715
C 0.7436 0.6943 1.3756
C -0.3892 -1.5502 1.4224
H 1.0678 2.9591 -0.9442
H 1.0405 0.5556 2.4041
H -0.6773 0.6438 -2.9077
F 0.3126 -2.6038 0.9072
C -0.3633 -0.0788 -0.6067
H -1.4478 -1.7805 1.3130
C 0.0073 -0.2842 0.7261
F -0.0967 -1.4918 2.7409
H -0.4844 -2.2411 -1.4975
S -1.3526 -1.2229 -1.5343
N 1.1128 1.8405 0.7911
C 0.0271 1.1089 -1.2184
O -0.2613 1.4155 -2.5001